Electron affinities of radicals (calculated, gas phase, 298.15 K, from a machine-learned potential, ±0.02 eV):

radical	anion	electron affinity (eV)
[O]C(=O)CCC[N+](=O)[O-]	O=C([O-])CCC[N+](=O)[O-]	3.876
O=C(O)[CH]CC[N+](=O)[O-]	O=C(O)[CH-]CC[N+](=O)[O-]	2.308
[O]C(=O)C=CC=NOc1ccccc1	O=C([O-])C=CC=NOc1ccccc1	3.864
[NH]CCNCN	[NH-]CCNCN	1.088
NCC[N]CN	NCC[N-]CN	1.156
[NH]CNCCN	[NH-]CNCCN	1.107